Computed conformers (gas phase, atoms numbered as in the SMILES, hydrogens last, ±0.4 kJ/mol)

C=C[C@]1(S)CO[C@H](CCCc2nnon2)[C@@H]2N[C@H](SC)O[C@@]21Br:

{"conformer": "1", "shape": "C1-C2-C3-S4 16°; C2-C3-S4-H27 59°; O6-C7-C8-C9 178°; C7-C8-C9-C10 156°; C8-C9-C10-C11 -66°", "delta_e_kj_per_mol": 0.00}
{"conformer": "2", "shape": "C1-C2-C3-S4 115°; C2-C3-S4-H27 -38°; O6-C7-C8-C9 -45°; C7-C8-C9-C10 113°; C8-C9-C10-C11 -64°; C2 on C3 axial; S4 on C3 equatorial; C8 on C7 equatorial; N17 on C16 axial; O21 on C22 equatorial; Br23 on C22 axial", "delta_e_kj_per_mol": 1.55}
{"conformer": "3", "shape": "C1-C2-C3-S4 16°; C2-C3-S4-H27 59°; O6-C7-C8-C9 178°; C7-C8-C9-C10 -178°; C8-C9-C10-C11 63°", "delta_e_kj_per_mol": 3.20}
{"conformer": "4", "shape": "C1-C2-C3-S4 107°; C2-C3-S4-H27 172°; O6-C7-C8-C9 63°; C7-C8-C9-C10 -119°; C8-C9-C10-C11 62°; C2 on C3 axial; S4 on C3 equatorial; C8 on C7 equatorial; N17 on C16 axial; O21 on C22 equatorial; Br23 on C22 axial", "delta_e_kj_per_mol": 4.61}
{"conformer": "5", "shape": "C1-C2-C3-S4 114°; C2-C3-S4-H27 66°; O6-C7-C8-C9 179°; C7-C8-C9-C10 -177°; C8-C9-C10-C11 65°; C2 on C3 axial; S4 on C3 equatorial; C8 on C7 equatorial; N17 on C16 axial; O21 on C22 equatorial; Br23 on C22 axial", "delta_e_kj_per_mol": 9.28}

C=C[C@]1(SC)CCC[C@@H](CCO)C1:

{"conformer": "1", "shape": "C1-C2-C3-S4 -110°; C2-C3-S4-C5 64°; C8-C9-C10-C11 -179°; C9-C10-C11-O12 54°; C10-C11-O12-H31 174°; C2 on C3 axial; S4 on C3 equatorial; C10 on C9 equatorial", "delta_e_kj_per_mol": 0.00}
{"conformer": "2", "shape": "C1-C2-C3-S4 -103°; C2-C3-S4-C5 65°; C8-C9-C10-C11 -172°; C9-C10-C11-O12 63°; C10-C11-O12-H31 -56°; C2 on C3 axial; S4 on C3 equatorial; C10 on C9 equatorial", "delta_e_kj_per_mol": 3.78}
{"conformer": "3", "shape": "C1-C2-C3-S4 108°; C2-C3-S4-C5 -65°; C8-C9-C10-C11 -175°; C9-C10-C11-O12 61°; C10-C11-O12-H31 -65°; C2 on C3 axial; S4 on C3 equatorial; C10 on C9 equatorial", "delta_e_kj_per_mol": 4.09}
{"conformer": "4", "shape": "C1-C2-C3-S4 -107°; C2-C3-S4-C5 65°; C8-C9-C10-C11 -172°; C9-C10-C11-O12 175°; C10-C11-O12-H31 176°; C2 on C3 axial; S4 on C3 equatorial; C10 on C9 equatorial", "delta_e_kj_per_mol": 5.16}
{"conformer": "5", "shape": "C1-C2-C3-S4 107°; C2-C3-S4-C5 -65°; C8-C9-C10-C11 -64°; C9-C10-C11-O12 -174°; C10-C11-O12-H31 -177°; C2 on C3 axial; S4 on C3 equatorial; C10 on C9 equatorial", "delta_e_kj_per_mol": 5.62}

C=C[C@]1(SC)CCC[C@H]2[C@@H]1CN2[Si](C)(C)C:

{"conformer": "1", "shape": "C1-C2-C3-S4 115°; C2-C3-S4-C5 -69°; C11-N12-Si13-C14 69°", "delta_e_kj_per_mol": 0.00}
{"conformer": "2", "shape": "C1-C2-C3-S4 115°; C2-C3-S4-C5 -70°; C11-N12-Si13-C14 -174°", "delta_e_kj_per_mol": 1.28}
{"conformer": "3", "shape": "C1-C2-C3-S4 -112°; C2-C3-S4-C5 66°; C11-N12-Si13-C14 -163°", "delta_e_kj_per_mol": 1.49}
{"conformer": "4", "shape": "C1-C2-C3-S4 -106°; C2-C3-S4-C5 62°; C11-N12-Si13-C14 -174°", "delta_e_kj_per_mol": 2.41}
{"conformer": "5", "shape": "C1-C2-C3-S4 -106°; C2-C3-S4-C5 62°; C11-N12-Si13-C14 -56°", "delta_e_kj_per_mol": 3.60}

C=C[C@]1(SC)CCC[C@@H]2[C@H]1CN2[Si](C)(C)C:

{"conformer": "1", "shape": "C1-C2-C3-S4 -114°; C2-C3-S4-C5 67°; C11-N12-Si13-C14 -178°", "delta_e_kj_per_mol": 0.00}
{"conformer": "2", "shape": "C1-C2-C3-S4 -120°; C2-C3-S4-C5 65°; C11-N12-Si13-C14 55°", "delta_e_kj_per_mol": 0.55}
{"conformer": "3", "shape": "C1-C2-C3-S4 110°; C2-C3-S4-C5 -66°; C11-N12-Si13-C14 -66°", "delta_e_kj_per_mol": 5.46}
{"conformer": "4", "shape": "C1-C2-C3-S4 -123°; C2-C3-S4-C5 -66°; C11-N12-Si13-C14 55°", "delta_e_kj_per_mol": 12.20}
{"conformer": "5", "shape": "C1-C2-C3-S4 96°; C2-C3-S4-C5 56°; C11-N12-Si13-C14 -113°", "delta_e_kj_per_mol": 12.74}